Reaction energies, computed (isolated molecules, 298.15 K, ±0.7 kcal/mol):

reaction	type	heat of reaction (kcal/mol)	ΔG (kcal/mol)
CC(C)(C)c1ccc(Cc2ccccc2)[nH]1 + ClCl -> CC(C)(C)c1ccc(Cc2ccccc2Cl)[nH]1 + Cl	chlorination of the aromatic ring	-30.4	-29.4
CC(C)(C)c1ccc(Cc2ccccc2)[nH]1 + ClCl -> CC(C)(CCl)c1ccc(Cc2ccccc2)[nH]1 + Cl	chlorination of a saturated carbon	-29.4	-28.3
COCC=CCSC + O -> COCCC(O)CSC	addition of water to the C=C bond	-12.2	0.0
COCC=CCSC + Cl -> COCC(Cl)CCSC	addition of hydrogen chloride to the C=C bond	-15.3	-4.0
Cc1ccc(-c2ccco2)cc1 + O[N+](=O)[O-] -> Cc1ccc(-c2occc2[N+](=O)[O-])cc1 + O	nitration of the aromatic ring with nitric acid	-25.3	-23.6
Cc1ccc(-c2ccco2)cc1 + ClCl -> ClCc1ccc(-c2ccco2)cc1 + Cl	chlorination of a saturated carbon	-27.3	-26.2
C1CC(C2CC2)C1 + ClCl -> ClC1(C2CCC2)CC1 + Cl	chlorination of a saturated carbon	-30.8	-29.9
C1CC(C2CC2)C1 + ClCl -> ClC1(C2CC2)CCC1 + Cl	chlorination of a saturated carbon	-33.3	-32.1
FC1CCN(Br)C1 + ClCl -> FC1CN(Br)CC1Cl + Cl	chlorination of a saturated carbon	-27.8	-27.2
FC1CCN(Br)C1 + ClCl -> FC1CC(Cl)N(Br)C1 + Cl	chlorination of a saturated carbon	-32.6	-31.9
CC(=O)NCCc1cccc(C(C)(C)C)c1 + O[N+](=O)[O-] -> CC(=O)NCCc1cc(C(C)(C)C)ccc1[N+](=O)[O-] + O	nitration of the aromatic ring with nitric acid	-30.1	-28.0
CC(=O)NCCc1cccc(C(C)(C)C)c1 + ClCl -> CC(=O)NCCc1cc(Cl)cc(C(C)(C)C)c1 + Cl	chlorination of the aromatic ring	-29.7	-29.0